## Tautomeric equilibria, computed (isolated molecules, 298.15 K, from a machine-learned potential, ±1.7 kJ/mol)

| tautomer A | tautomer B | ΔH (A to B) (kJ/mol) | ΔG (A to B) (kJ/mol) |
| --- | --- | --- | --- |
| C=CC([SiH3])=CO | C=CC([SiH3])C=O | -12.9 | -16.3 |
| C=CCC=CC=CO | C=CCC=CCC=O | -15.2 | -17.5 |
| CC(=O)OC=CC=CO | CC(=O)OC=CCC=O | -14.9 | -18.3 |
| C=C(O)OC=CCC=O | CC(=O)OC=CCC=O | -107.8 | -110.2 |
| C=C(O)OC=CC=CO | CC(=O)OC=CCC=O | -123.4 | -129.2 |